# Tautomers, calculated (gas phase, 298.15 K, ±1.4 to 4 kJ/mol)

{"tautomer_a": "CC(=O)c1ccc2c(F)c[nH]c2c1", "tautomer_b": "C=C(O)C1C=CC2=C(F)C=NC2=C1", "delta_h_a_to_b_kj_per_mol": 185, "delta_g_a_to_b_kj_per_mol": 186}
{"tautomer_a": "CC(=O)c1ccc2c(F)c[nH]c2c1", "tautomer_b": "CC(=O)C1C=CC2=C(F)C=NC2=C1", "delta_h_a_to_b_kj_per_mol": 137, "delta_g_a_to_b_kj_per_mol": 135}
{"tautomer_a": "CC(=O)c1ccc2c(F)c[nH]c2c1", "tautomer_b": "CC(O)=c1ccc2c(c1)N=CC=2F", "delta_h_a_to_b_kj_per_mol": 122, "delta_g_a_to_b_kj_per_mol": 122}
{"tautomer_a": "CC(=O)c1ccc2c(F)c[nH]c2c1", "tautomer_b": "C=C(O)c1ccc2c(F)c[nH]c2c1", "delta_h_a_to_b_kj_per_mol": 54, "delta_g_a_to_b_kj_per_mol": 55}
{"tautomer_a": "CN1CC(Cc2ccccc2)CC1=O", "tautomer_b": "CN1CC(Cc2ccccc2)C=C1O", "delta_h_a_to_b_kj_per_mol": 116, "delta_g_a_to_b_kj_per_mol": 117}
{"tautomer_a": "COC(O)CC(F)C(C)c1cc(C)c(C)c(C#CN(C)C)n1", "tautomer_b": "COC(O)CC(F)C(C)=C1C=C(C)C(C)=C(C#CN(C)C)N1", "delta_h_a_to_b_kj_per_mol": 102, "delta_g_a_to_b_kj_per_mol": 95}
{"tautomer_a": "NC(=O)C(=C=O)CF", "tautomer_b": "N=C(O)C(=C=O)CF", "delta_h_a_to_b_kj_per_mol": 64, "delta_g_a_to_b_kj_per_mol": 62}
{"tautomer_a": "NCc1cocc1S", "tautomer_b": "NCC1=COCC1=S", "delta_h_a_to_b_kj_per_mol": 20, "delta_g_a_to_b_kj_per_mol": 20}
{"tautomer_a": "CC(=O)N1CCN(S)CC1", "tautomer_b": "C=C(O)N1CCN(S)CC1", "delta_h_a_to_b_kj_per_mol": 97, "delta_g_a_to_b_kj_per_mol": 98}
{"tautomer_a": "COC(=O)CCBr", "tautomer_b": "COC(O)=CCBr", "delta_h_a_to_b_kj_per_mol": 98, "delta_g_a_to_b_kj_per_mol": 99}
{"tautomer_a": "C=CC1CCC(C(=O)O)C1", "tautomer_b": "C=CC1CCC(=C(O)O)C1", "delta_h_a_to_b_kj_per_mol": 101, "delta_g_a_to_b_kj_per_mol": 98}